# Conformers, calculated (isolated molecules, atoms numbered as in the SMILES, hydrogens last, machine-learned potential, ±0.004 eV)

## C[S@](=O)[C@H]1CC[C@@H](C(N)=O)C1=O

conformer: shape, relative energy (eV)
1: C1-S2-C4-C5 166°; C6-C7-C8-N9 169°; C7-C8-N9-H22 -174°; hydrogen bond N9-H···O12 2.08 Å, 0.000
2: C1-S2-C4-C5 167°; C6-C7-C8-N9 174°; C7-C8-N9-H22 -17°; hydrogen bond N9-H···O12 2.23 Å, 0.033
3: C1-S2-C4-C5 59°; C6-C7-C8-N9 89°; C7-C8-N9-H22 1°; hydrogen bond N9-H···O3 1.91 Å, 0.040
4: C1-S2-C4-C5 61°; C6-C7-C8-N9 168°; C7-C8-N9-H22 -172°; hydrogen bond N9-H···O12 2.25 Å, 0.047
5: C1-S2-C4-C5 65°; C6-C7-C8-N9 58°; C7-C8-N9-H22 4°; hydrogen bond N9-H···O3 2.01 Å, 0.077

## C[S@](=O)[C@@H]1CC[C@H](C(N)=O)C1=O

1: C1-S2-C4-C5 -179°; C6-C7-C8-N9 -62°; C7-C8-N9-H22 -178°; hydrogen bond N9-H···O3 1.95 Å, 0.000
2: C1-S2-C4-C5 -175°; C6-C7-C8-N9 -103°; C7-C8-N9-H22 176°; hydrogen bond N9-H···O3 1.89 Å, 0.053
3: C1-S2-C4-C5 -174°; C6-C7-C8-N9 -164°; C7-C8-N9-H22 18°; hydrogen bond N9-H···O12 2.06 Å, 0.073
4: C1-S2-C4-C5 68°; C6-C7-C8-N9 -174°; C7-C8-N9-H22 21°; hydrogen bond N9-H···O12 2.10 Å, 0.114

## C[S@](=O)[C@@H]1CC[C@@H](C(N)=O)C1=O

1: C1-S2-C4-C5 -177°; C6-C7-C8-N9 178°; C7-C8-N9-H22 -18°; hydrogen bond N9-H···O12 2.23 Å, 0.000
2: C1-S2-C4-C5 -178°; C6-C7-C8-N9 162°; C7-C8-N9-H22 -22°; hydrogen bond N9-H···O12 2.06 Å, 0.037
3: C1-S2-C4-C5 65°; C6-C7-C8-N9 177°; C7-C8-N9-H22 -173°; hydrogen bond N9-H···O12 2.28 Å, 0.124
4: C1-S2-C4-C5 72°; C6-C7-C8-N9 167°; C7-C8-N9-H22 -20°; hydrogen bond N9-H···O12 2.07 Å, 0.130

## C=CCc1cc(-c2ccc(Cl)cc2)no1

1: C1-C2-C3-C4 117°; C2-C3-C4-C5 -17°; C5-C6-C7-C8 7°, 0.000
2: C1-C2-C3-C4 2°; C2-C3-C4-C5 -95°; C5-C6-C7-C8 10°, 0.021
3: C1-C2-C3-C4 -123°; C2-C3-C4-C5 109°; C5-C6-C7-C8 10°, 0.021
4: C1-C2-C3-C4 -119°; C2-C3-C4-C5 -109°; C5-C6-C7-C8 170°, 0.028